**Vibrations (computed, isolated molecules, harmonic)**

C=CO[C@@H](/C=C/c1ccccc1)CCl, C12H13ClO

Vibrational wavenumbers, cm⁻¹: 22, 45, 60, 87, 111, 123, 151, 178, 236, 248, 288, 339, 389, 410, 464, 509, 545, 611, 628, 670, 703, 708, 757, 788, 841, 842, 857, 859, 870, 933, 972, 986, 988, 996, 1001, 1007, 1018, 1050, 1082, 1102, 1126, 1173, 1188, 1200, 1229, 1238, 1286, 1297, 1325, 1342, 1355, 1363, 1374, 1385, 1445, 1484, 1492, 1533, 1627, 1651, 1680, 1711, 3025, 3099, 3166, 3170, 3174, 3176, 3179, 3182, 3191, 3199, 3208, 3209, 3274
Zero-point energy: 137.6 kcal/mol
Entropy at 298.15 K (vibrations below 60 cm^-1 counted as 60): 493.4 J/(mol K)
Rotational constants (GHz): 0.866, 0.317, 0.245

C=CO[C@@H](/C=C\c1ccccc1)CCl, C12H13ClO

Vibrational wavenumbers, cm⁻¹: 30, 38, 61, 78, 115, 133, 169, 208, 220, 261, 326, 393, 403, 414, 467, 516, 553, 620, 625, 682, 710, 713, 730, 784, 794, 821, 841, 844, 861, 938, 989, 990, 991, 999, 1009, 1017, 1037, 1049, 1071, 1102, 1120, 1174, 1199, 1201, 1221, 1236, 1257, 1283, 1329, 1345, 1356, 1356, 1395, 1438, 1452, 1477, 1481, 1532, 1624, 1650, 1679, 1693, 3073, 3094, 3147, 3158, 3168, 3175, 3176, 3184, 3192, 3201, 3208, 3210, 3269
Zero-point energy: 137.7 kcal/mol
Entropy at 298.15 K (vibrations below 60 cm^-1 counted as 60): 487.3 J/(mol K)
Rotational constants (GHz): 0.902, 0.372, 0.321

OB(O)[C@@H](F)Cc1ccc(C(F)(F)F)cc1, C9H9BF4O2

Vibrational wavenumbers, cm⁻¹: 6, 30, 39, 63, 72, 109, 150, 190, 222, 260, 308, 342, 370, 405, 411, 422, 464, 485, 524, 572, 584, 598, 614, 634, 646, 678, 744, 756, 802, 836, 858, 877, 900, 978, 993, 1001, 1030, 1040, 1046, 1056, 1092, 1129, 1176, 1194, 1207, 1208, 1235, 1259, 1313, 1338, 1352, 1358, 1371, 1435, 1452, 1464, 1480, 1561, 1629, 1669, 3047, 3059, 3105, 3185, 3191, 3210, 3211, 3845, 3851
Zero-point energy: 112.6 kcal/mol
Entropy at 298.15 K (vibrations below 60 cm^-1 counted as 60): 513.5 J/(mol K)
Rotational constants (GHz): 1.052, 0.254, 0.241